A distorted molecule, calculated positions (Å) and forces (eV/Å, ±0.009). Atoms in the order of the SMILES, hydrogens last

C=C[C@H](OC(=O)CN(C)C)[N+](=O)[O-]

Energy above the relaxed shape: 11.604 eV

atom	x (Å)	y (Å)	z (Å)	Fx (eV/Å)	Fy (eV/Å)	Fz (eV/Å)
C1	-0.468	-2.445	-2.002	0.320	-5.938	4.691
C2	-1.007	-1.359	-2.411	-3.051	-0.556	-8.508
C3	-0.757	0.022	-2.177	1.101	-1.135	2.657
O4	-0.185	-0.087	-0.929	2.045	0.019	2.837
C5	0.274	1.018	-0.537	4.454	9.479	-3.307
O6	0.346	2.266	-1.532	-0.936	-6.323	4.879
C7	1.266	1.318	0.685	-1.698	-6.665	-1.274
N8	0.832	0.090	1.647	0.290	2.452	-3.016
C9	-0.568	0.241	2.159	6.752	9.613	-0.050
C10	1.791	0.074	2.672	4.012	-0.422	-1.810
N11	-2.106	0.612	-1.899	14.180	-3.904	-2.754
O12	-2.284	0.708	-0.854	-7.003	3.522	17.166
O13	-2.571	0.602	-2.863	-11.808	2.184	-15.106
H14	-0.124	-2.478	-0.803	-0.039	-0.109	-3.593
H15	-0.799	-3.544	-2.502	1.069	3.306	1.551
H16	-1.647	-1.563	-3.459	1.664	0.907	2.631
H17	-0.148	0.748	-2.625	0.484	0.597	-2.221
H18	2.380	1.232	0.388	-2.085	-0.041	0.310
H19	1.044	2.180	1.179	-0.692	2.715	0.916
H20	-1.281	0.466	1.499	-2.505	0.364	-2.802
H21	-0.622	-0.546	2.664	-1.582	-6.087	4.867
H22	-0.326	1.384	2.802	-1.783	-3.243	-0.844
H23	2.160	0.904	3.246	-1.333	1.283	0.747
H24	1.719	-0.784	3.231	-0.543	-1.794	1.865
H25	2.819	-0.093	2.172	-1.315	-0.227	0.166